## Boat cut from germanium, Ge30H38, heated, 1.5 ps at each temperature, calculated

| temperature (K) | bonds left from before heating | pieces | outcome |
| --- | --- | --- | --- |
| 300 | 100% | 1 | holds its shape |
| 700 | 100% | 1 | holds its shape |
| 1100 | 100% | 1 | holds its shape |
| 1600 | 100% | 1 | holds its shape |
| 2200 | 96% | 1 | holds its shape |

* * *

## Horse cut from germanium, Ge49H60, heated, 1.5 ps at each temperature

temperature (K): 300, 700, 1100, 1600, 2200
bonds left from before heating: 100%, 100%, 100%, 100%, 98%
pieces: 1, 1, 1, 1, 2
outcome: holds its shape, holds its shape, holds its shape, holds its shape, loses a piece

Pieces at the end of 2200 K: Ge49H58 and H2 (hydrogen)

* * *

## House cut from silver chloride, Ag26Cl26, heated, 1.5 ps at each temperature

temperature (K)  bonds left from before heating  pieces  outcome
300              97%                             1       holds its shape
700              94%                             1       holds its shape
1100             87%                             1       bends but holds
1600             67%                             1       loses its order
2200             43%                             1       loses its order

* * *

## Rocket cut from gold, Au46

Root-mean-square spreads of the atoms along three axes (Å): as cut 6.4 × 2.4 × 2.3, relaxed 4.7 × 2.1 × 1.8

Energy released: 20.6 eV, error not measured

As cut (Å):
Au (-4.03, -4.07, -4.04); Au (-4.05, -2.06, -2.01); Au (-4.07, 4.03, -4.05); Au (-4.04, 6.07, -2.03); Au (-4.08, 8.08, -4.04); Au (-1.99, -4.06, -2.05); Au (-2.03, -2.02, -4.05); Au (-2.01, -2.01, -0.01); Au (-2.01, -0.00, -2.01); Au (-2.01, 0.05, 2.02); Au (-2.02, 0.02, 6.09); Au (-2.01, -0.02, 10.11); Au (-2.06, 0.02, 14.15); Au (-1.99, 2.00, 0.00); Au (-2.03, 2.04, 4.01); Au (-2.05, 2.02, 8.08); Au (-2.01, 2.02, 12.13); Au (-2.05, 1.99, 16.18); Au (-2.01, 4.02, -2.03); Au (-2.03, 6.07, -4.03); Au (-0.01, 0.00, 0.00); Au (0.01, 0.01, 4.06); Au (-0.01, -0.01, 8.12); Au (-0.02, 0.01, 12.12); Au (-0.02, -0.01, 16.18); Au (-0.00, 1.98, -2.02); Au (-0.01, 2.01, 2.04); Au (0.01, 2.05, 6.05); Au (-0.03, 1.99, 10.11); Au (0.01, 2.06, 14.16); Au (-0.02, 4.08, 0.00); Au (-0.04, 4.03, 4.04); Au (-0.01, 4.06, 8.09); Au (-0.03, 4.04, 12.15); Au (2.02, 0.02, -1.99); Au (1.99, -0.01, 2.05); Au (2.00, 0.02, 6.08); Au (2.01, 0.03, 10.13); Au (2.07, -0.01, 14.16); Au (1.98, 2.05, 0.01); Au (2.01, 2.04, 4.00); Au (2.02, 2.04, 8.09); Au (2.03, 2.01, 12.16); Au (4.02, -0.00, -4.00); Au (4.02, 2.02, -2.02); Au (6.09, 2.02, -4.05)

Relaxed (Å):
Au -2.00 -0.38 -3.65
Au -4.01 -0.20 -1.81
Au -4.56 1.88 -0.28
Au -4.52 4.28 1.01
Au -2.46 5.91 0.09
Au -1.43 -0.87 -1.03
Au 0.31 0.61 -2.72
Au -3.35 -0.36 0.82
Au -2.13 1.83 -2.06
Au -2.45 -0.20 3.36
Au -1.90 -0.18 5.99
Au -1.40 -0.15 8.59
Au -0.87 -0.26 11.19
Au -3.70 2.00 2.32
Au -2.71 2.16 4.81
Au -2.10 2.22 7.40
Au -1.32 2.25 9.97
Au -2.25 1.61 12.51
Au -2.19 3.20 0.33
Au -1.26 4.41 -1.88
Au -0.81 -1.59 1.54
Au -0.21 -1.51 4.24
Au 0.40 -1.36 6.92
Au 1.11 -0.96 9.49
Au -0.26 0.19 13.81
Au 0.37 2.50 -0.74
Au -0.91 1.08 1.37
Au 0.06 1.34 4.10
Au 0.55 2.86 7.98
Au 0.40 2.24 12.24
Au -0.05 4.83 0.79
Au -1.22 3.54 2.95
Au -0.50 3.60 5.60
Au 0.70 4.09 10.40
Au 1.07 -0.26 -0.19
Au 1.55 -0.40 2.44
Au 2.15 -0.34 5.13
Au 2.33 0.57 7.63
Au 1.77 -0.22 12.04
Au 1.29 2.77 1.89
Au 3.11 1.63 3.52
Au 1.99 2.48 5.76
Au 1.90 1.65 10.03
Au 2.66 1.38 -1.76
Au 3.27 1.12 0.90
Au 5.08 1.71 -0.88